Electron affinities of radicals (calculated, gas phase, 298.15 K, from a machine-learned potential, ±2 kJ/mol):

| radical | anion | electron affinity (kJ/mol) |
| --- | --- | --- |
| [CH2]C(=O)c1cccc2cc(C3CC3)[nH]c12 | [CH2-]C(=O)c1cccc2cc(C3CC3)[nH]c12 | 220.0 |
| CC(=O)c1cccc2c1[N]C(C1CC1)=C2 | CC(=O)c1cccc2cc(C3CC3)[n-]c12 | 271.3 |
| [CH2]C(=O)c1cccc2cc(C=O)[nH]c12 | [CH2-]C(=O)c1cccc2cc(C=O)[nH]c12 | 243.2 |
| CC(=O)c1cccc2c1[N]C(C=O)=C2 | CC(=O)c1cccc2cc(C=O)[n-]c12 | 323.1 |
| [CH2]C(=O)c1cccc2cc(CN)[nH]c12 | [CH2-]C(=O)c1cccc2cc(CN)[nH]c12 | 223.7 |
| CC(=O)c1cccc2c1[N]C(CN)=C2 | CC(=O)c1cccc2cc(CN)[n-]c12 | 283.9 |
| [CH2]C(=O)c1cccc2cc(CO)[nH]c12 | [CH2-]C(=O)c1cccc2cc(CO)[nH]c12 | 228.3 |
| CC(=O)c1cccc2cc(C[O])[nH]c12 | CC(=O)c1cccc2cc(C[O-])[nH]c12 | 241.6 |
| CC(=O)c1cccc2c1[N]C(CO)=C2 | CC(=O)c1cccc2cc(CO)[n-]c12 | 301.6 |
| [CH2]C(=O)c1cccc2cc(Cl)[nH]c12 | [CH2-]C(=O)c1cccc2cc(Cl)[nH]c12 | 237.0 |
| CC(=O)c1cccc2c1[N]C(Cl)=C2 | CC(=O)c1cccc2cc(Cl)[n-]c12 | 303.6 |
| [CH2]C(=O)c1cccc2cc(N(C)C)[nH]c12 | [CH2-]C(=O)c1cccc2cc(N(C)C)[nH]c12 | 217.2 |
| CC(=O)c1cccc2c1[N]C(N(C)C)=C2 | CC(=O)c1cccc2cc(N(C)C)[n-]c12 | 239.8 |
| [CH2]C(=O)c1cccc2cc(N)[nH]c12 | [CH2-]C(=O)c1cccc2cc(N)[nH]c12 | 215.1 |
| CC(=O)c1cccc2cc([NH])[nH]c12 | CC(=O)c1cccc2cc([NH-])[nH]c12 | 184.2 |
| CC(=O)c1cccc2c1[N]C(N)=C2 | CC(=O)c1cccc2cc(N)[n-]c12 | 244.9 |
| [CH2]S(=O)(=O)c1cc2cccc(C(C)=O)c2[nH]1 | [CH2-]S(=O)(=O)c1cc2cccc(C(C)=O)c2[nH]1 | 250.1 |
| CC(=O)c1cccc2c1[N]C(S(C)(=O)=O)=C2 | CC(=O)c1cccc2cc(S(C)(=O)=O)[n-]c12 | 345.6 |
| CC(=O)c1cccc2c1[N]C([N+](=O)[O-])=C2 | CC(=O)c1cccc2cc([N+](=O)[O-])[n-]c12 | 352.8 |
| CC(C)(C)c1cc2cccc(C([O])=O)c2[nH]1 | CC(C)(C)c1cc2cccc(C(=O)[O-])c2[nH]1 | 373.4 |
| CC(C)(C)C1=Cc2cccc(C(=O)O)c2[N]1 | CC(C)(C)c1cc2cccc(C(=O)O)c2[n-]1 | 337.2 |
| CC(C)(C)C1=Cc2cccc(C(F)(F)F)c2[N]1 | CC(C)(C)c1cc2cccc(C(F)(F)F)c2[n-]1 | 286.4 |
| CC(C)(C)C1=Cc2cccc(C=O)c2[N]1 | CC(C)(C)c1cc2cccc(C=O)c2[n-]1 | 279.5 |